Electron affinities of radicals, calculated (isolated molecules, 298.15 K, ±0.5 kcal/mol)

radical	anion	electron affinity (kcal/mol)
[CH2]S(=O)(=O)C=CCC(=O)O	[CH2-]S(=O)(=O)C=CCC(=O)O	68.4
CS(=O)(=O)C=C[CH]C(=O)O	CS(=O)(=O)C=C[CH-]C(=O)O	66.7
CS(=O)(=O)C=CCC([O])=O	CS(=O)(=O)C=CCC(=O)[O-]	93.9
[CH2]S(=O)(=O)C=CCC1CC1	[CH2-]S(=O)(=O)C=CCC1CC1	51.8
[CH2]S(=O)(=O)C=CCC=O	[CH2-]S(=O)(=O)C=CCC=O	57.4
CS(=O)(=O)C=C[CH]C=O	CS(=O)(=O)C=C[CH-]C=O	67.2
[CH2]S(=O)(=O)C=CCCN	[CH2-]S(=O)(=O)C=CCCN	55.6
CS(=O)(=O)C=CCC[NH]	CS(=O)(=O)C=CCC[NH-]	33.8
[CH2]S(=O)(=O)C=CCF	[CH2-]S(=O)(=O)C=CCF	57.1
[CH2]S(=O)(=O)C=CCN	[CH2-]S(=O)(=O)C=CCN	52.2